## Conformers (calculated, gas phase, atoms numbered as in the SMILES, hydrogens last, machine-learned potential, ±0.004 eV)

### C=Cc1cccc(NC(C)=O)n1

conformer: shape | energy above the lowest (eV)
1: C1-C2-C3-C4 -179°; C6-C7-N8-C9 1°; C7-N8-C9-C10 178° | 0.000
2: C1-C2-C3-C4 -8°; C6-C7-N8-C9 0°; C7-N8-C9-C10 -177° | 0.031
3: C1-C2-C3-C4 -180°; C6-C7-N8-C9 179°; C7-N8-C9-C10 1° | 0.143
4: C1-C2-C3-C4 16°; C6-C7-N8-C9 -179°; C7-N8-C9-C10 -1° | 0.195
5: C1-C2-C3-C4 -180°; C6-C7-N8-C9 -1°; C7-N8-C9-C10 1° | 0.204

### C=CO[C@@H](/C=C/CF)C1CC1

1: C1-C2-O3-C4 -1°; C2-O3-C4-C5 79°; O3-C4-C5-C6 -129°; C5-C6-C7-F8 122°; O3-C4-C9-C10 36° | 0.000
2: C1-C2-O3-C4 -7°; C2-O3-C4-C5 80°; O3-C4-C5-C6 12°; C5-C6-C7-F8 -3°; O3-C4-C9-C10 -151° | 0.000
3: C1-C2-O3-C4 -8°; C2-O3-C4-C5 82°; O3-C4-C5-C6 5°; C5-C6-C7-F8 122°; O3-C4-C9-C10 -36° | 0.014
4: C1-C2-O3-C4 -1°; C2-O3-C4-C5 79°; O3-C4-C5-C6 135°; C5-C6-C7-F8 -1°; O3-C4-C9-C10 80° | 0.022
5: C1-C2-O3-C4 0°; C2-O3-C4-C5 156°; O3-C4-C5-C6 7°; C5-C6-C7-F8 -1°; O3-C4-C9-C10 -149° | 0.032

### O=C(CB(O)O)C[C@@H](O)c1ccncc1

1: O1-C2-C3-B4 -59°; C2-C3-B4-O5 -139°; C3-B4-O5-H18 178°; C3-B4-O6-H19 -6°; O1-C2-C7-C8 58°; hydrogen bond O6-H···O1 2.09 Å; hydrogen bond O9-H···O1 2.00 Å | 0.000
2: O1-C2-C3-B4 61°; C2-C3-B4-O5 -40°; C3-B4-O5-H18 6°; C3-B4-O6-H19 178°; O1-C2-C7-C8 -125°; hydrogen bond O5-H···O1 2.07 Å | 0.082
3: O1-C2-C3-B4 -48°; C2-C3-B4-O5 -147°; C3-B4-O5-H18 -177°; C3-B4-O6-H19 -5°; O1-C2-C7-C8 120°; hydrogen bond O6-H···O1 1.97 Å | 0.088
4: O1-C2-C3-B4 94°; C2-C3-B4-O5 32°; C3-B4-O5-H18 -177°; C3-B4-O6-H19 -179°; O1-C2-C7-C8 -26° | 0.269
5: O1-C2-C3-B4 103°; C2-C3-B4-O5 78°; C3-B4-O5-H18 -171°; C3-B4-O6-H19 176°; O1-C2-C7-C8 -47° | 0.307

### CN(C)[C@@]1(C)CSCNC[C@@H]1F

1: C1-N2-C4-C5 45° | 0.000
2: C1-N2-C4-C5 -76° | 0.005
3: C1-N2-C4-C5 62° | 0.014
4: C1-N2-C4-C5 -46° | 0.021
5: C1-N2-C4-C5 161° | 0.033

### CN(C)[C@@]1(C)CSCNC[C@H]1F

1: C1-N2-C4-C5 70° | 0.000
2: C1-N2-C4-C5 -160° | 0.023
3: C1-N2-C4-C5 -48° | 0.025
4: C1-N2-C4-C5 56° | 0.063
5: C1-N2-C4-C5 -169° | 0.094

### CN[C@@]1(NO)c2ccc3c(c2[C@@H](B(O)O)C[C@H]1CN)C[C@@H](C)N3

1: C1-N2-C3-N4 -57°; N2-C3-N4-O5 178°; C3-N4-O5-H29 117°; C11-C12-B13-O14 163°; C12-B13-O14-H33 -12° | 0.000
2: C1-N2-C3-N4 -147°; N2-C3-N4-O5 -63°; C3-N4-O5-H29 99°; C11-C12-B13-O14 -2°; C12-B13-O14-H33 2°; hydrogen bond N2-H···N19 2.12 Å | 0.057
3: C1-N2-C3-N4 60°; N2-C3-N4-O5 51°; C3-N4-O5-H29 111°; C11-C12-B13-O14 -176°; C12-B13-O14-H33 2° | 0.132
4: C1-N2-C3-N4 -28°; N2-C3-N4-O5 -76°; C3-N4-O5-H29 124°; C11-C12-B13-O14 52°; C12-B13-O14-H33 178° | 0.312